Calculated reaction energies (gas phase, 298.15 K, ±0.8 kcal/mol)

| reaction | heat of reaction (kcal/mol) | Gibbs energy of reaction (kcal/mol) |
| --- | --- | --- |
| CNC(=O)Cc1nn[nH]n1 + water, O -> O=C(O)Cc1nn[nH]n1 + methylamine, CN | 9.0 | 8.2 |
| CCc1nn[nH]n1 + formic acid, O=CO -> O=C(O)Cc1nn[nH]n1 + methane, C | -7.0 | -5.1 |
| COC(=O)Cc1nn[nH]n1 + water, O -> O=C(O)Cc1nn[nH]n1 + methanol, CO | 5.1 | 3.9 |
| O=C(O)C(Cl)c1nn[nH]n1 + hydrogen chloride, Cl -> O=C(O)Cc1nn[nH]n1 + chlorine, ClCl | 21.2 | 20.4 |
| COC(=O)COc1ccc(Cl)c(Cl)c1 + hydrogen chloride, Cl -> COC(=O)COc1cccc(Cl)c1 + chlorine, ClCl | 26.9 | 26.3 |
| methanol, CO + O=C(O)COc1cccc(Cl)c1 -> COC(=O)COc1cccc(Cl)c1 + water, O | -5.3 | -3.8 |
| CCOc1cccc(Cl)c1 + methyl formate, COC=O -> COC(=O)COc1cccc(Cl)c1 + methane, C | -4.4 | -1.8 |
| COC(=O)C(Cl)Oc1cccc(Cl)c1 + hydrogen chloride, Cl -> COC(=O)COc1cccc(Cl)c1 + chlorine, ClCl | 27.1 | 26.7 |
| COC(=O)COc1cc(Cl)ccc1Cl + hydrogen chloride, Cl -> COC(=O)COc1cccc(Cl)c1 + chlorine, ClCl | 27.0 | 26.4 |
| O=C(COc1cccc(Cl)c1)OCCl + hydrogen chloride, Cl -> COC(=O)COc1cccc(Cl)c1 + chlorine, ClCl | 27.8 | 26.6 |
| COC(=O)COc1cc(Cl)cc([N+](=O)[O-])c1 + water, O -> COC(=O)COc1cccc(Cl)c1 + nitric acid, O[N+](=O)[O-] | 29.5 | 28.0 |
| COC(=O)COc1cccc(Cl)c1[N+](=O)[O-] + water, O -> COC(=O)COc1cccc(Cl)c1 + nitric acid, O[N+](=O)[O-] | 21.0 | 19.8 |
| O=[N+]([O-])c1cnc(S)c([N+](=O)[O-])c1 + water, O -> O=[N+]([O-])c1ccc(S)nc1 + nitric acid, O[N+](=O)[O-] | 23.8 | 21.9 |
| O=[N+]([O-])c1cnc(S)cc1[N+](=O)[O-] + water, O -> O=[N+]([O-])c1ccc(S)nc1 + nitric acid, O[N+](=O)[O-] | 16.9 | 15.4 |
| O=[N+]([O-])c1ccc(S)nc1Cl + hydrogen chloride, Cl -> O=[N+]([O-])c1ccc(S)nc1 + chlorine, ClCl | 23.6 | 23.1 |
| O=[N+]([O-])c1cnc(S)cc1Cl + hydrogen chloride, Cl -> O=[N+]([O-])c1ccc(S)nc1 + chlorine, ClCl | 22.1 | 21.6 |
| Nc1ccc(S)nc1 + 2 water, O -> O=[N+]([O-])c1ccc(S)nc1 + 3 hydrogen, [H][H] | 110.1 | 107.0 |